Enthalpies of homolysis, calculated (isolated molecules, 298.15 K, from a machine-learned potential, ±0.5 kcal/mol)

CCC(N)CC(C)(C)C

| bond | radicals formed | enthalpy of homolysis (kcal/mol) |
| --- | --- | --- |
| C-C | ethyl radical ([CH2]C) + CC(C)(C)C[CH]N | 79.7 |
| C-C | CC[CH]N + [CH2]C(C)(C)C | 80.8 |
| C-N | CC[CH]CC(C)(C)C + amino radical ([NH2]) | 83.6 |
| C-C | [CH2]C(N)CC + tert-butyl radical (C[C](C)C) | 84.5 |
| C-C | CCC(N)C[C](C)C + methyl radical ([CH3]) | 84.6 |
| C-C | methyl radical ([CH3]) + [CH2]C(N)CC(C)(C)C | 89.4 |
| C-H | CC[C](N)CC(C)(C)C + hydrogen atom ([H]) | 89.8 |
| C-H | CCC(N)[CH]C(C)(C)C + hydrogen atom ([H]) | 98.7 |
| C-H | C[CH]C(N)CC(C)(C)C + hydrogen atom ([H]) | 98.9 |
| N-H | CCC([NH])CC(C)(C)C + hydrogen atom ([H]) | 99.4 |
| C-H | [CH2]CC(N)CC(C)(C)C + hydrogen atom ([H]) | 101.0 |
| C-H | [CH2]C(C)(C)CC(N)CC + hydrogen atom ([H]) | 101.2 |

CCC(N)CC(C)C

| bond | radicals formed | enthalpy of homolysis (kcal/mol) |
| --- | --- | --- |
| C-C | ethyl radical ([CH2]C) + CC(C)C[CH]N | 81.4 |
| C-C | CC[CH]N + [CH2]C(C)C | 82.3 |
| C-N | CC[CH]CC(C)C + amino radical ([NH2]) | 85.5 |
| C-C | [CH2]C(N)CC + isopropyl radical (C[CH]C) | 87.4 |
| C-C | C[CH]CC(N)CC + methyl radical ([CH3]) | 87.9 |
| C-C | methyl radical ([CH3]) + [CH2]C(N)CC(C)C | 89.6 |
| C-H | CC[C](N)CC(C)C + hydrogen atom ([H]) | 91.1 |
| C-H | CCC(N)C[C](C)C + hydrogen atom ([H]) | 96.1 |
| C-H | C[CH]C(N)CC(C)C + hydrogen atom ([H]) | 98.9 |
| C-H | CCC(N)[CH]C(C)C + hydrogen atom ([H]) | 99.7 |
| N-H | CCC([NH])CC(C)C + hydrogen atom ([H]) | 100.2 |
| C-H | [CH2]CC(N)CC(C)C + hydrogen atom ([H]) | 101.1 |
| C-H | [CH2]C(C)CC(N)CC + hydrogen atom ([H]) | 101.7 |

CCC(N)CC(N)=O

| bond | radicals formed | enthalpy of homolysis (kcal/mol) |
| --- | --- | --- |
| C-C | CC[CH]N + [CH2]C(N)=O | 82.4 |
| C-C | ethyl radical ([CH2]C) + N[CH]CC(N)=O | 82.5 |
| C-N | CC[CH]CC(N)=O + amino radical ([NH2]) | 89.3 |
| C-C | [CH2]C(N)CC + N[C]=O | 90.1 |
| C-C | methyl radical ([CH3]) + [CH2]C(N)CC(N)=O | 90.4 |
| C-H | CC[C](N)CC(N)=O + hydrogen atom ([H]) | 91.5 |
| C-H | CCC(N)[CH]C(N)=O + hydrogen atom ([H]) | 96.4 |
| C-H | C[CH]C(N)CC(N)=O + hydrogen atom ([H]) | 98.9 |
| C-N | CCC(N)C[C]=O + amino radical ([NH2]) | 100.0 |
| C-H | [CH2]CC(N)CC(N)=O + hydrogen atom ([H]) | 101.0 |
| N-H | CCC([NH])CC(N)=O + hydrogen atom ([H]) | 101.7 |
| N-H | CCC(N)CC([NH])=O + hydrogen atom ([H]) | 113.7 |

CCC(N)CC1CC1

| bond | radicals formed | enthalpy of homolysis (kcal/mol) |
| --- | --- | --- |
| C-C | CC[CH]N + [CH2]C1CC1 | 80.0 |
| C-C | ethyl radical ([CH2]C) + N[CH]CC1CC1 | 81.5 |
| C-N | CC[CH]CC1CC1 + amino radical ([NH2]) | 86.4 |
| C-C | methyl radical ([CH3]) + [CH2]C(N)CC1CC1 | 89.7 |
| C-H | CC[C](N)CC1CC1 + hydrogen atom ([H]) | 90.6 |
| C-H | CCC(N)[CH]C1CC1 + hydrogen atom ([H]) | 97.2 |
| C-H | C[CH]C(N)CC1CC1 + hydrogen atom ([H]) | 98.6 |
| C-C | [CH2]C(N)CC + [CH]1CC1 | 98.6 |
| N-H | CCC([NH])CC1CC1 + hydrogen atom ([H]) | 100.2 |
| C-H | [CH2]CC(N)CC1CC1 + hydrogen atom ([H]) | 100.8 |
| C-H | CCC(N)C[C]1CC1 + hydrogen atom ([H]) | 105.3 |
| C-H | CCC(N)CC1[CH]C1 + hydrogen atom ([H]) | 108.4 |

CCC(N)CCN

| bond | radicals formed | enthalpy of homolysis (kcal/mol) |
| --- | --- | --- |
| C-C | ethyl radical ([CH2]C) + N[CH]CCN | 82.5 |
| C-C | [CH2]C(N)CC + [CH2]N | 83.0 |
| C-C | CC[CH]N + [CH2]CN | 83.7 |
| C-N | [CH2]CC(N)CC + amino radical ([NH2]) | 85.8 |
| C-N | CC[CH]CCN + amino radical ([NH2]) | 86.4 |
| C-C | methyl radical ([CH3]) + [CH2]C(N)CCN | 89.9 |
| C-H | CC[C](N)CCN + hydrogen atom ([H]) | 90.1 |
| C-H | CCC(N)C[CH]N + hydrogen atom ([H]) | 90.7 |
| C-H | C[CH]C(N)CCN + hydrogen atom ([H]) | 99.7 |
| N-H | CCC(N)CC[NH] + hydrogen atom ([H]) | 99.8 |
| C-H | CCC(N)[CH]CN + hydrogen atom ([H]) | 100.7 |
| C-H | [CH2]CC(N)CCN + hydrogen atom ([H]) | 101.0 |
| N-H | CCC([NH])CCN + hydrogen atom ([H]) | 101.0 |

CCC(N)CF

| bond | radicals formed | enthalpy of homolysis (kcal/mol) |
| --- | --- | --- |
| C-C | ethyl radical ([CH2]C) + N[CH]CF | 81.1 |
| C-C | CC[CH]N + [CH2]F | 86.2 |
| C-N | CC[CH]CF + amino radical ([NH2]) | 87.2 |
| C-C | methyl radical ([CH3]) + [CH2]C(N)CF | 89.7 |
| C-H | CC[C](N)CF + hydrogen atom ([H]) | 91.4 |
| C-H | C[CH]C(N)CF + hydrogen atom ([H]) | 99.0 |
| N-H | CCC([NH])CF + hydrogen atom ([H]) | 101.0 |
| C-H | CCC(N)[CH]F + hydrogen atom ([H]) | 101.1 |
| C-H | [CH2]CC(N)CF + hydrogen atom ([H]) | 101.1 |
| C-F | [CH2]C(N)CC + fluorine atom ([F]) | 114.0 |

CCC(N)CNC(C)=O

| bond | radicals formed | enthalpy of homolysis (kcal/mol) |
| --- | --- | --- |
| C-C | CC[CH]N + [CH2]NC(C)=O | 79.1 |
| C-C | ethyl radical ([CH2]C) + CC(=O)NC[CH]N | 81.8 |
| C-C | CCC(N)CN[C]=O + methyl radical ([CH3]) | 88.3 |
| C-N | CC[CH]CNC(C)=O + amino radical ([NH2]) | 88.9 |
| C-C | methyl radical ([CH3]) + [CH2]C(N)CNC(C)=O | 90.2 |
| C-H | CC[C](N)CNC(C)=O + hydrogen atom ([H]) | 91.9 |
| C-H | CCC(N)[CH]NC(C)=O + hydrogen atom ([H]) | 92.6 |
| C-N | CCC(N)C[NH] + acetyl radical (C[C]=O) | 97.5 |
| C-N | [CH2]C(N)CC + CC([NH])=O | 98.3 |
| C-H | C[CH]C(N)CNC(C)=O + hydrogen atom ([H]) | 98.8 |
| C-H | [CH2]C(=O)NCC(N)CC + hydrogen atom ([H]) | 98.8 |
| N-H | CCC([NH])CNC(C)=O + hydrogen atom ([H]) | 101.1 |
| C-H | [CH2]CC(N)CNC(C)=O + hydrogen atom ([H]) | 101.5 |
| N-H | CCC(N)C[N]C(C)=O + hydrogen atom ([H]) | 108.2 |

CCC(N)COC(C)=O

| bond | radicals formed | enthalpy of homolysis (kcal/mol) |
| --- | --- | --- |
| C-C | ethyl radical ([CH2]C) + CC(=O)OC[CH]N | 79.5 |
| C-C | CC[CH]N + [CH2]OC(C)=O | 83.4 |
| C-N | CC[CH]COC(C)=O + amino radical ([NH2]) | 87.3 |
| C-O | [CH2]C(N)CC + CC([O])=O | 89.8 |
| C-C | methyl radical ([CH3]) + [CH2]C(N)COC(C)=O | 89.9 |
| C-H | CC[C](N)COC(C)=O + hydrogen atom ([H]) | 91.5 |
| C-C | CCC(N)CO[C]=O + methyl radical ([CH3]) | 94.2 |
| C-H | CCC(N)[CH]OC(C)=O + hydrogen atom ([H]) | 98.5 |
| C-H | [CH2]C(=O)OCC(N)CC + hydrogen atom ([H]) | 98.7 |
| C-H | C[CH]C(N)COC(C)=O + hydrogen atom ([H]) | 98.8 |
| C-O | CCC(N)C[O] + acetyl radical (C[C]=O) | 99.7 |
| N-H | CCC([NH])COC(C)=O + hydrogen atom ([H]) | 100.6 |
| C-H | [CH2]CC(N)COC(C)=O + hydrogen atom ([H]) | 101.1 |